A relaxed molecule: calculated positions (Å); atoms in the order of the SMILES, hydrogens last

Cc1ccc(CCCCl)cc1

atom,x (Å),y (Å),z (Å)
C1,-0.341,-0.131,3.769
C2,-0.158,0.136,2.301
C3,-1.253,0.352,1.467
C4,-1.082,0.630,0.115
C5,0.192,0.703,-0.444
C6,0.383,0.945,-1.917
C7,0.704,-0.342,-2.680
C8,-0.366,-1.406,-2.564
Cl9,-1.909,-0.871,-3.303
C10,1.288,0.486,0.390
C11,1.117,0.207,1.739
H12,-1.293,-0.623,3.962
H13,-0.329,0.800,4.336
H14,0.455,-0.763,4.156
H15,-2.253,0.299,1.879
H16,-1.948,0.789,-0.515
H17,1.201,1.651,-2.071
H18,-0.515,1.398,-2.336
H19,1.628,-0.775,-2.283
H20,0.875,-0.117,-3.733
H21,-0.081,-2.315,-3.085
H22,-0.589,-1.637,-1.527
H23,2.290,0.539,-0.022
H24,1.984,0.043,2.367

Angles: C1–C2–C3 121°, C1–C2–C11 121°, C3–C2–C11 118°, C2–C3–C4 121°, C3–C4–C5 121°, C4–C5–C6 121°, C4–C5–C10 118°, C6–C5–C10 121°, C5–C6–C7 112°, C6–C7–C8 114°, C7–C8–Cl9 112°, C5–C10–C11 121°, C2–C11–C10 121°